Calculated isomers (gas phase, 298.15 K)

C11H13NO2 (±3 kJ/mol)

isomer: enthalpy above the lowest of these (kJ/mol)
C=C(C)CC(=O)[C@@H](O)c1ccncc1: 0.0
C=CC[C@@H](O)C(=O)Cc1ccncc1: 10.7
C#CC[C@@H](O)[C@H](O)Cc1ccncc1: 110.9

C13H14N2 (±1 kJ/mol)

N#CC/C(=C\c1ccc(N)cc1)C1CC1: 0.0
N#CC/C(=C/c1ccc(N)cc1)C1CC1: 2.7

C7H10O4 (±0.9 kJ/mol)

O=C(/C=C\[C@@H](O)CO)[C@H]1CO1: 0.0
O=C(/C=C/[C@@H](O)CO)[C@H]1CO1: 1.6
O=C(/C=C\[C@@H](O)CO)[C@@H]1CO1: 2.2
O=C(/C=C/[C@@H](O)CO)[C@@H]1CO1: 3.3